# Heats of reaction, calculated (gas phase, 298.15 K, ±0.9 kcal/mol)

reaction: reaction enthalpy (kcal/mol), ΔG (kcal/mol), log10 K
- CC(=O)Oc1c([N+](=O)[O-])ccc2cc(C(C)C)[nH]c12 + O (water) -> CC(=O)Oc1cccc2cc(C(C)C)[nH]c12 + O[N+](=O)[O-] (nitric acid): 27.5, 25.7, -18.9
- CC (ethane) + CCc1cc2cccc(OC(C)=O)c2[nH]1 -> CC(=O)Oc1cccc2cc(C(C)C)[nH]c12 + C (methane): -4.2, -2.9, 2.1
- CC(=O)Oc1cccc2c([N+](=O)[O-])c(C(C)C)[nH]c12 + O (water) -> CC(=O)Oc1cccc2cc(C(C)C)[nH]c12 + O[N+](=O)[O-] (nitric acid): 32.0, 30.0, -22.0
- CC(=O)O (acetic acid) + CC(C)c1cc2cccc(O)c2[nH]1 -> CC(=O)Oc1cccc2cc(C(C)C)[nH]c12 + O (water): 0.9, 2.8, -2.1
- CC(=O)Oc1cc(Cl)cc2cc(C(C)C)[nH]c12 + Cl (hydrogen chloride) -> CC(=O)Oc1cccc2cc(C(C)C)[nH]c12 + ClCl (chlorine): 29.0, 28.7, -21.0
- CC(=O)Oc1cccc2cc(C(C)CCl)[nH]c12 + Cl (hydrogen chloride) -> CC(=O)Oc1cccc2cc(C(C)C)[nH]c12 + ClCl (chlorine): 28.2, 27.7, -20.3
- CC(=O)Oc1ccc(Cl)c2cc(C(C)C)[nH]c12 + Cl (hydrogen chloride) -> CC(=O)Oc1cccc2cc(C(C)C)[nH]c12 + ClCl (chlorine): 29.9, 29.6, -21.7
- CC (ethane) + CC(C)c1cc2cccc(OC=O)c2[nH]1 -> CC(=O)Oc1cccc2cc(C(C)C)[nH]c12 + C (methane): -11.6, -11.3, 8.3